Computed conformers (isolated molecules, atoms numbered as in the SMILES, hydrogens last, from a machine-learned potential, ±0.1 kcal/mol)

C(=N/[C@]12CCNC[C@H]1CCCSC2)/c1cc2ncccc2nn1:

conformer: shape | energy above the lowest (kcal/mol)
- 1: C1-N2-C3-C4 -91°; N2-C1-C14-C15 -125°; N2 on C3 equatorial; C13 on C3 axial; C9 on C8 equatorial | 0.00
- 2: C1-N2-C3-C4 -80°; N2-C1-C14-C15 -156°; N2 on C3 equatorial; C13 on C3 axial; C9 on C8 equatorial | 0.20
- 3: C1-N2-C3-C4 -176°; N2-C1-C14-C15 173°; N2 on C3 axial; C13 on C3 equatorial; C9 on C8 axial | 0.32
- 4: C1-N2-C3-C4 -44°; N2-C1-C14-C15 147°; N2 on C3 equatorial; C13 on C3 axial; C9 on C8 equatorial | 1.65
- 5: C1-N2-C3-C4 -92°; N2-C1-C14-C15 -121°; N2 on C3 axial; C13 on C3 equatorial; C9 on C8 axial | 1.85

C(=N\[C@]12CCNC[C@H]1CCCSC2)/c1cc2ncccc2nn1:

- 1: C1-N2-C3-C4 -77°; N2-C1-C14-C15 3°; N2 on C3 equatorial; C13 on C3 axial; C9 on C8 equatorial | 0.00
- 2: C1-N2-C3-C4 -6°; N2-C1-C14-C15 -3° | 1.53
- 3: C1-N2-C3-C4 -6°; N2-C1-C14-C15 1° | 1.59
- 4: C1-N2-C3-C4 135°; N2-C1-C14-C15 -2° | 1.86
- 5: C1-N2-C3-C4 -119°; N2-C1-C14-C15 3° | 2.31

C(=N\[C@]12CCNC[C@@H]1CCCSC2)/c1cc2ncccc2nn1:

- 1: C1-N2-C3-C4 -104°; N2-C1-C14-C15 4°; N2 on C3 axial; C13 on C3 equatorial; C9 on C8 equatorial | 0.00
- 2: C1-N2-C3-C4 -51°; N2-C1-C14-C15 -4°; N2 on C3 axial; C13 on C3 equatorial; C9 on C8 equatorial | 0.20
- 3: C1-N2-C3-C4 -151°; N2-C1-C14-C15 -6°; N2 on C3 axial; C13 on C3 equatorial; C9 on C8 equatorial | 2.21
- 4: C1-N2-C3-C4 -83°; N2-C1-C14-C15 6°; N2 on C3 axial; C13 on C3 equatorial; C9 on C8 equatorial | 3.55

O=C(/C=C\CS)CC1CC1:

- 1: O1-C2-C3-C4 18°; C3-C4-C5-S6 -93°; C4-C5-S6-H15 71°; O1-C2-C7-C8 -8°; C2-C7-C8-C9 -88° | 0.00
- 2: O1-C2-C3-C4 -19°; C3-C4-C5-S6 94°; C4-C5-S6-H15 -71°; O1-C2-C7-C8 113°; C2-C7-C8-C9 -77° | 0.13
- 3: O1-C2-C3-C4 20°; C3-C4-C5-S6 -95°; C4-C5-S6-H15 71°; O1-C2-C7-C8 -97°; C2-C7-C8-C9 -84° | 0.43
- 4: O1-C2-C3-C4 -10°; C3-C4-C5-S6 -118°; C4-C5-S6-H15 65°; O1-C2-C7-C8 109°; C2-C7-C8-C9 -146° | 0.94
- 5: O1-C2-C3-C4 15°; C3-C4-C5-S6 -91°; C4-C5-S6-H15 72°; O1-C2-C7-C8 -87°; C2-C7-C8-C9 43° | 1.43